# Computed bonds broken and formed (gas phase, 298.15 K, bond dissociation enthalpies in kJ/mol, ±2 kJ/mol)

CC(=O)CC(=O)C1CC1 + chloromethane (CCl) -> CCC(=O)CC(=O)C1CC1 + hydrogen chloride (Cl); broken C-H in CC(=O)CC(=O)C1CC1 402, C-Cl in chloromethane (CCl) 350; formed C-C in CCC(=O)CC(=O)C1CC1 354, H-Cl in hydrogen chloride (Cl) 431; ΔH 752 - 785 = -33 kJ/mol

CC(=O)CC(=O)CC(=O)c1ccc(Cl)cc1 + hydrogen bromide (Br) -> Clc1ccc(Br)cc1 + CC(=O)CC(=O)CC=O; broken C-C in CC(=O)CC(=O)CC(=O)c1ccc(Cl)cc1 415, Br-H in hydrogen bromide (Br) 365; formed C-Br in Clc1ccc(Br)cc1 344, C-H in CC(=O)CC(=O)CC=O 375; ΔH 780 - 719 = 61 kJ/mol

CC(=O)CC(=O)Cl + chlorine (ClCl) -> O=C(Cl)CC(=O)Cl + chloromethane (CCl); broken C-C in CC(=O)CC(=O)Cl 359, Cl-Cl in chlorine (ClCl) 242; formed C-Cl in O=C(Cl)CC(=O)Cl 346, C-Cl in chloromethane (CCl) 350; ΔH 601 - 696 = -95 kJ/mol

CC(=O)CC(=O)N(C)C + water (O) -> methanol (CO) + CNC(=O)CC(C)=O; broken C-N in CC(=O)CC(=O)N(C)C 377, O-H in water (O) 496; formed C-O in methanol (CO) 384, N-H in CNC(=O)CC(C)=O 459; ΔH 873 - 843 = 30 kJ/mol

CC(=O)CC(=O)[N+](=O)[O-] + hydrogen sulfide (S) -> O=C(S)CC(=O)[N+](=O)[O-] + methane (C); broken C-C in CC(=O)CC(=O)[N+](=O)[O-] 366, S-H in hydrogen sulfide (S) 380; formed C-S in O=C(S)CC(=O)[N+](=O)[O-] 313, C-H in methane (C) 438; ΔH 746 - 751 = -5 kJ/mol

CC(=O)NC(=O)CC(=O)Cc1ccccc1 + hydrogen ([H][H]) -> benzene (c1ccccc1) + CC(=O)CC(=O)NC(C)=O; broken C-C in CC(=O)NC(=O)CC(=O)Cc1ccccc1 409, H-H in hydrogen ([H][H]) 435; formed C-H in benzene (c1ccccc1) 471, C-H in CC(=O)CC(=O)NC(C)=O 405; ΔH 844 - 876 = -32 kJ/mol

CC(C)(C)C(=O)CC(=O)CO + chloromethane (CCl) -> CC(=O)C(C)(C)C + O=C(CO)CCl; broken C-C in CC(C)(C)C(=O)CC(=O)CO 318, C-Cl in chloromethane (CCl) 350; formed C-C in CC(=O)C(C)(C)C 346, C-Cl in O=C(CO)CCl 315; ΔH 668 - 661 = 7 kJ/mol

CC(C)(C)C(=O)CC(=O)c1ccc(C#N)cc1 + hydrogen ([H][H]) -> isobutane (CC(C)C) + N#Cc1ccc(C(=O)CC=O)cc1; broken C-C in CC(C)(C)C(=O)CC(=O)c1ccc(C#N)cc1 342, H-H in hydrogen ([H][H]) 435; formed C-H in isobutane (CC(C)C) 405, C-H in N#Cc1ccc(C(=O)CC=O)cc1 376; ΔH 777 - 781 = -4 kJ/mol